**Isomers, computed (gas phase, 298.15 K, machine-learned potential, ±0.3 kcal/mol)**

**C12H12Cl2O**

isomer	relative enthalpy (kcal/mol)
C=C(CCl)CO/C=C\c1ccc(Cl)cc1	0.0
C=C(CCl)CO/C=C/c1ccc(Cl)cc1	0.1

**C13H21NO3**

isomer	relative enthalpy (kcal/mol)
O=[N+]([O-])[C@H]1C[C@H]2CC[C@H]2[C@H]2CCCCOC[C@@H]21	0.0
O=[N+]([O-])[C@H]1C[C@H]2CC[C@H]2[C@H]2CCCCOC[C@H]21	2.1
O=[N+]([O-])[C@H]1C[C@@H]2CC[C@H]2[C@@H]2CCCCOC[C@H]21	6.4
O=[N+]([O-])[C@H]1C[C@@H]2CC[C@H]2[C@@H]2CCCCOC[C@@H]21	9.2

**C4H7F2NO3S**

isomer	relative enthalpy (kcal/mol)
C[S@](=O)[C@H](NC(F)F)C(=O)O	0.0
C[S@](=O)[C@@H](NC(F)F)C(=O)O	0.1

**C5H15N3**

isomer	relative enthalpy (kcal/mol)
NCCC(CN)CN	0.0
CN(C)C[C@H](N)CN	6.4
CN(C)CNCCN	11.9